Calculated conformers (gas phase, atoms numbered as in the SMILES, hydrogens last, from a machine-learned potential, ±0.4 kJ/mol):

C#CCCC(=O)/C=C\S

conformer: shape, energy above the lowest (kJ/mol)
- 1: C2-C3-C4-C5 180°; C3-C4-C5-O6 0°; C4-C5-C7-C8 -179°; C7-C8-S9-H17 0°, 0.00
- 2: C2-C3-C4-C5 71°; C3-C4-C5-O6 18°; C4-C5-C7-C8 -180°; C7-C8-S9-H17 0°, 3.38
- 3: C2-C3-C4-C5 66°; C3-C4-C5-O6 75°; C4-C5-C7-C8 -180°; C7-C8-S9-H17 -1°, 5.50
- 4: C2-C3-C4-C5 -59°; C3-C4-C5-O6 113°; C4-C5-C7-C8 177°; C7-C8-S9-H17 1°, 8.54

COC/C(O)=C/C(=O)CCCl

- 1: C1-O2-C3-C4 180°; O2-C3-C4-O5 -180°; C3-C4-O5-H17 180°; C4-C6-C7-O8 0°; C6-C7-C9-C10 -180°; hydrogen bond O5-H···O8 1.66 Å, 0.00
- 2: C1-O2-C3-C4 -178°; O2-C3-C4-O5 -177°; C3-C4-O5-H17 -179°; C4-C6-C7-O8 0°; C6-C7-C9-C10 143°; hydrogen bond O5-H···O8 1.65 Å, 1.36
- 3: C1-O2-C3-C4 -81°; O2-C3-C4-O5 169°; C3-C4-O5-H17 180°; C4-C6-C7-O8 2°; C6-C7-C9-C10 121°; hydrogen bond O5-H···O8 1.64 Å, 1.97

O=C[C@H]1CC[C@H](CO)CC1

- 1: O1-C2-C3-C4 -124°; C5-C6-C7-O8 61°; C6-C7-O8-H20 179°; C2 on C3 equatorial; C7 on C6 equatorial, 0.00
- 2: O1-C2-C3-C4 -124°; C5-C6-C7-O8 59°; C6-C7-O8-H20 67°; C2 on C3 equatorial; C7 on C6 equatorial, 0.60
- 3: O1-C2-C3-C4 117°; C5-C6-C7-O8 177°; C6-C7-O8-H20 -67°; C2 on C3 equatorial; C7 on C6 equatorial, 2.85
- 4: O1-C2-C3-C4 120°; C5-C6-C7-O8 -61°; C6-C7-O8-H20 -179°; C2 on C3 equatorial; C7 on C6 equatorial, 3.01
- 5: O1-C2-C3-C4 116°; C5-C6-C7-O8 -64°; C6-C7-O8-H20 72°; C2 on C3 equatorial; C7 on C6 equatorial, 4.26

COC(=O)c1cccc([C@@H](F)Oc2cc(Cl)nnn2)c1

- 1: C1-O2-C3-O4 0°; O2-C3-C5-C6 2°; C8-C9-C10-F11 2°; C9-C10-O12-C13 162°; C10-O12-C13-C14 176°, 0.00
- 2: C1-O2-C3-O4 1°; O2-C3-C5-C6 -179°; C8-C9-C10-F11 -8°; C9-C10-O12-C13 164°; C10-O12-C13-C14 175°, 0.28
- 3: C1-O2-C3-O4 0°; O2-C3-C5-C6 -179°; C8-C9-C10-F11 -42°; C9-C10-O12-C13 84°; C10-O12-C13-C14 -179°, 0.33
- 4: C1-O2-C3-O4 0°; O2-C3-C5-C6 179°; C8-C9-C10-F11 136°; C9-C10-O12-C13 83°; C10-O12-C13-C14 -179°, 0.39
- 5: C1-O2-C3-O4 0°; O2-C3-C5-C6 0°; C8-C9-C10-F11 136°; C9-C10-O12-C13 84°; C10-O12-C13-C14 -179°, 0.79